Bond lengths and angles, calculated (isolated molecules, atoms numbered as in the SMILES, hydrogens last):

C1CC[C@H]2CSCO[C@H]2CC1

bond	length (Å)
C1-C2	1.531
C2-C3	1.530
C3-C4	1.530
C4-C5	1.530
C5-S6	1.808
S6-C7	1.807
C7-O8	1.400
O8-C9	1.428
C9-C10	1.523
C10-C11	1.530
C11-C1	1.529
C9-C4	1.532

angle	value (degrees)
C2-C1-C11	115.5
C1-C2-C3	115.4
C2-C3-C4	112.9
C3-C4-C5	112.2
C3-C4-C9	114.8
C5-C4-C9	110.0
C4-C5-S6	112.3
C5-S6-C7	94.0
S6-C7-O8	113.2
C7-O8-C9	113.2
O8-C9-C10	106.1
O8-C9-C4	112.3
C10-C9-C4	115.3
C9-C10-C11	114.1

NN[C@]1(C(=O)Nc2cccc(CCO)c2)CCCSC1

bond	length (Å)
N1-N2	1.422
N2-C3	1.466
C3-C4	1.542
C4=O5	1.218
C4-N6	1.359
N6-C7	1.403
C7:C8	1.396
C8:C9	1.390
C9:C10	1.390
C10:C11	1.396
C11-C12	1.504
C12-C13	1.526
C13-O14	1.415
C11:C15	1.391
C3-C16	1.533
C16-C17	1.525
C17-C18	1.521
C18-S19	1.807
S19-C20	1.806
C20-C3	1.537
C15:C7	1.396

angle	value (degrees)
N1-N2-C3	117.0
N2-C3-C4	109.7
N2-C3-C16	115.5
N2-C3-C20	107.1
C4-C3-C16	108.7
C4-C3-C20	105.5
C16-C3-C20	109.9
C3-C4-O5	121.4
C3-C4-N6	112.9
O5-C4-N6	125.6
C4-N6-C7	128.9
N6-C7-C8	123.3
N6-C7-C15	116.8
C8-C7-C15	119.9

Nc1ccc(COC(=S)CC2CCC2)cc1

bond	length (Å)
N1-C2	1.394
C2:C3	1.398
C3:C4	1.385
C4:C5	1.395
C5-C6	1.495
C6-O7	1.451
O7-C8	1.330
C8=S9	1.635
C8-C10	1.500
C10-C11	1.524
C11-C12	1.544
C12-C13	1.545
C13-C14	1.545
C5:C15	1.394
C15:C16	1.388
C16:C2	1.396
C14-C11	1.546

angle	value (degrees)
N1-C2-C3	120.5
N1-C2-C16	120.6
C3-C2-C16	118.8
C2-C3-C4	120.3
C3-C4-C5	121.2
C4-C5-C6	120.1
C4-C5-C15	118.3
C6-C5-C15	121.5
C5-C6-O7	109.4
C6-O7-C8	119.7
O7-C8-S9	126.7
O7-C8-C10	109.8
S9-C8-C10	123.5
C8-C10-C11	109.0

C1CCC23CCCC[C@H]2CCC[C@@H]3C1

bond	length (Å)
C1-C2	1.524
C2-C3	1.528
C3-C4	1.539
C4-C5	1.552
C5-C6	1.523
C6-C7	1.533
C7-C8	1.536
C8-C9	1.529
C9-C10	1.529
C10-C11	1.521
C11-C12	1.520
C12-C13	1.529
C13-C14	1.532
C14-C1	1.525
C9-C4	1.554
C13-C4	1.549

angle	value (degrees)
C2-C1-C14	110.6
C1-C2-C3	111.6
C2-C3-C4	114.3
C3-C4-C5	109.6
C3-C4-C9	108.6
C3-C4-C13	110.1
C5-C4-C9	108.6
C5-C4-C13	108.5
C9-C4-C13	111.3
C4-C5-C6	112.4
C5-C6-C7	110.1
C6-C7-C8	110.9
C7-C8-C9	110.4
C8-C9-C10	112.5

C1CC[C@]23CCCC[C@@H]2CCC[C@@H]3C1

bond	length (Å)
C1-C2	1.525
C2-C3	1.528
C3-C4	1.540
C4-C5	1.540
C5-C6	1.527
C6-C7	1.525
C7-C8	1.525
C8-C9	1.526
C9-C10	1.524
C10-C11	1.523
C11-C12	1.523
C12-C13	1.532
C13-C14	1.533
C14-C1	1.527
C9-C4	1.547
C13-C4	1.547

angle	value (degrees)
C2-C1-C14	111.2
C1-C2-C3	111.6
C2-C3-C4	112.8
C3-C4-C5	110.6
C3-C4-C9	112.3
C3-C4-C13	108.9
C5-C4-C9	106.5
C5-C4-C13	109.8
C9-C4-C13	108.8
C4-C5-C6	113.3
C5-C6-C7	111.4
C6-C7-C8	111.4
C7-C8-C9	111.2
C8-C9-C10	112.5

CC(=O)CCN(C=O)C[SiH3]

bond	length (Å)
C1-C2	1.505
C2=O3	1.214
C2-C4	1.511
C4-C5	1.519
C5-N6	1.457
N6-C7	1.350
C7=O8	1.220
N6-C9	1.461
C9-Si10	1.888

angle	value (degrees)
C1-C2-O3	121.8
C1-C2-C4	116.2
O3-C2-C4	121.9
C2-C4-C5	113.5
C4-C5-N6	112.0
C5-N6-C7	118.2
C5-N6-C9	120.1
C7-N6-C9	121.5
N6-C7-O8	124.5
N6-C9-Si10	112.9